Electron affinities of radicals, calculated (gas phase, 298.15 K, from a machine-learned potential, ±1.9 kJ/mol)

radical,anion,electron affinity (kJ/mol)
O=C([N]CS)NCBr,O=C([N-]CS)NCBr,320.6
O=C(NC[S])NCBr,O=C(NC[S-])NCBr,287.9